Calculated bond strengths (gas phase, 298.15 K, some bonds left out, ±2 kJ/mol):

c1snc2c1CCCO2

bond: radicals formed | bond dissociation enthalpy (kJ/mol)
- C-H: [c]1snc2c1CCCO2 + hydrogen atom, [H] | 486
- C-H: [CH]1CCOc2nscc21 + hydrogen atom, [H] | 366
- C-H: [CH]1COc2nscc2C1 + hydrogen atom, [H] | 421
- C-H: [CH]1CCc2csnc2O1 + hydrogen atom, [H] | 402

CS(=O)(=O)C(CBr)C(=O)NCCN

- C-S: methyl radical, [CH3] + NCCNC(=O)C(CBr)[S](=O)=O | 308
- C-S: C[S](=O)=O + NCCNC(=O)[CH]CBr | 269
- C-C: CS(=O)(=O)[CH]C(=O)NCCN + [CH2]Br | 375
- C-Br: [CH2]C(C(=O)NCCN)S(C)(=O)=O + bromine atom, [Br] | 282
- C-C: CS(=O)(=O)[CH]CBr + NCCN[C]=O | 362
- C-N: CS(=O)(=O)C([C]=O)CBr + [NH]CCN | 434
- C-N: CS(=O)(=O)C(CBr)C([NH])=O + [CH2]CN | 427
- C-C: [CH2]NC(=O)C(CBr)S(C)(=O)=O + [CH2]N | 330
- C-N: [CH2]CNC(=O)C(CBr)S(C)(=O)=O + amino radical, [NH2] | 370
- C-H: [CH2]S(=O)(=O)C(CBr)C(=O)NCCN + hydrogen atom, [H] | 436
- C-H: CS(=O)(=O)[C](CBr)C(=O)NCCN + hydrogen atom, [H] | 401
- C-H: CS(=O)(=O)C([CH]Br)C(=O)NCCN + hydrogen atom, [H] | 411
- N-H: CS(=O)(=O)C(CBr)C(=O)[N]CCN + hydrogen atom, [H] | 460
- C-H: CS(=O)(=O)C(CBr)C(=O)N[CH]CN + hydrogen atom, [H] | 388
- C-H: CS(=O)(=O)C(CBr)C(=O)NC[CH]N + hydrogen atom, [H] | 387
- N-H: CS(=O)(=O)C(CBr)C(=O)NCC[NH] + hydrogen atom, [H] | 420

O=C(O)c1cccc(C(F)(F)F)n1

- C-O: O=[C]c1cccc(C(F)(F)F)n1 + hydroxyl radical, [OH] | 472
- C-C: O=[C]O + FC(F)(F)c1ccc[c]n1 | 427
- C-C: O=C(O)c1ccc[c]n1 + F[C](F)F | 438
- C-F: O=C(O)c1cccc([C](F)F)n1 + fluorine atom, [F] | 495
- O-H: [O]C(=O)c1cccc(C(F)(F)F)n1 + hydrogen atom, [H] | 473
- C-H: O=C(O)c1[c]ccc(C(F)(F)F)n1 + hydrogen atom, [H] | 488
- C-H: O=C(O)c1c[c]cc(C(F)(F)F)n1 + hydrogen atom, [H] | 475
- C-H: O=C(O)c1cc[c]c(C(F)(F)F)n1 + hydrogen atom, [H] | 483

CC(=O)CC(C)Cl

- C-C: methyl radical, [CH3] + CC(Cl)C[C]=O | 356
- C-C: acetyl radical, C[C]=O + [CH2]C(C)Cl | 348
- C-C: [CH2]C(C)=O + C[CH]Cl | 344
- C-C: CC(=O)C[CH]Cl + methyl radical, [CH3] | 374
- C-Cl: C[CH]CC(C)=O + chlorine atom, [Cl] | 356
- C-H: [CH2]C(=O)CC(C)Cl + hydrogen atom, [H] | 404
- C-H: CC(=O)[CH]C(C)Cl + hydrogen atom, [H] | 390
- C-H: C[C](Cl)CC(C)=O + hydrogen atom, [H] | 403
- C-H: [CH2]C(Cl)CC(C)=O + hydrogen atom, [H] | 427

O=Cc1cccc(NCC(=O)O)c1

- C-C: formyl radical, [CH]=O + O=C(O)CNc1c[c]ccc1 | 417
- C-N: O=Cc1c[c]ccc1 + [NH]CC(=O)O | 427
- C-N: [NH]c1cccc(C=O)c1 + [CH2]C(=O)O | 296
- C-C: [CH2]Nc1cccc(C=O)c1 + O=[C]O | 352
- C-O: O=[C]CNc1cccc(C=O)c1 + hydroxyl radical, [OH] | 461
- C-H: O=[C]c1cccc(NCC(=O)O)c1 + hydrogen atom, [H] | 382
- C-H: O=Cc1[c]ccc(NCC(=O)O)c1 + hydrogen atom, [H] | 479
- C-H: O=Cc1c[c]cc(NCC(=O)O)c1 + hydrogen atom, [H] | 472
- C-H: O=Cc1cc[c]c(NCC(=O)O)c1 + hydrogen atom, [H] | 475
- N-H: O=Cc1cccc([N]CC(=O)O)c1 + hydrogen atom, [H] | 379
- C-H: O=Cc1cccc(N[CH]C(=O)O)c1 + hydrogen atom, [H] | 333
- C-H: O=Cc1[c]c(NCC(=O)O)ccc1 + hydrogen atom, [H] | 482

FC(F)(F)c1ccnc(-c2ccccc2)c1

- C-F: fluorine atom, [F] + F[C](F)c1ccnc(-c2ccccc2)c1 | 496
- C-C: F[C](F)F + [c]1ccnc(-c2ccccc2)c1 | 454
- C-C: FC(F)(F)c1c[c]ncc1 + phenyl radical, [c]1ccccc1 | 481
- C-H: FC(F)(F)c1[c]cnc(-c2ccccc2)c1 + hydrogen atom, [H] | 482
- C-H: FC(F)(F)c1c[c]nc(-c2ccccc2)c1 + hydrogen atom, [H] | 450
- C-H: FC(F)(F)c1ccnc(-c2[c]cccc2)c1 + hydrogen atom, [H] | 467
- C-H: FC(F)(F)c1ccnc(-c2c[c]ccc2)c1 + hydrogen atom, [H] | 472
- C-H: FC(F)(F)c1ccnc(-c2cc[c]cc2)c1 + hydrogen atom, [H] | 473
- C-H: FC(F)(F)c1[c]c(-c2ccccc2)ncc1 + hydrogen atom, [H] | 473

CCCCCCCC(C)=O

- C-C: methyl radical, [CH3] + [CH2]CCCCCC(C)=O | 371
- C-C: ethyl radical, [CH2]C + [CH2]CCCCC(C)=O | 368
- C-C: [CH2]CC + [CH2]CCCC(C)=O | 369
- C-C: [CH2]CCC + [CH2]CCC(C)=O | 369
- C-C: [CH2]CCCC + [CH2]CC(C)=O | 370
- C-C: [CH2]CCCCC + [CH2]C(C)=O | 349
- C-C: [CH2]CCCCCC + acetyl radical, C[C]=O | 349
- C-C: CCCCCCC[C]=O + methyl radical, [CH3] | 350
- C-H: [CH2]CCCCCCC(C)=O + hydrogen atom, [H] | 422
- C-H: C[CH]CCCCCC(C)=O + hydrogen atom, [H] | 413
- C-H: CC[CH]CCCCC(C)=O + hydrogen atom, [H] | 412
- C-H: CCC[CH]CCCC(C)=O + hydrogen atom, [H] | 413
- C-H: CCCC[CH]CCC(C)=O + hydrogen atom, [H] | 414
- C-H: CCCCC[CH]CC(C)=O + hydrogen atom, [H] | 415
- C-H: CCCCCC[CH]C(C)=O + hydrogen atom, [H] | 383
- C-H: [CH2]C(=O)CCCCCCC + hydrogen atom, [H] | 403

COC(=O)C(=O)CS

- C-O: methoxy radical, C[O] + O=[C]C(=O)CS | 411
- C-C: CO[C]=O + O=[C]CS | 336
- C-C: COC(=O)[C]=O + [CH2]S | 327
- C-S: [CH2]C(=O)C(=O)OC + sulfanyl radical, [SH] | 279
- C-H: [CH2]OC(=O)C(=O)CS + hydrogen atom, [H] | 417
- C-H: COC(=O)C(=O)[CH]S + hydrogen atom, [H] | 333
- S-H: COC(=O)C(=O)C[S] + hydrogen atom, [H] | 367